Calculated geometry and vibrations of CO[C@@H]1C[C@@H](C(N)=O)C[C@@]1(O)Cl, C7H12ClNO3 (gas phase, Å, at the energy minimum)

Harmonic vibrations (cm^-1): 20, 23, 68, 104, 161, 172, 182, 194, 252, 272, 313, 319, 338, 387, 421, 504, 548, 575, 598, 616, 654, 747, 782, 830, 903, 906, 976, 988, 1030, 1039, 1091, 1100, 1129, 1152, 1154, 1188, 1212, 1241, 1268, 1286, 1301, 1320, 1332, 1347, 1390, 1430, 1436, 1482, 1484, 1491, 1502, 1522, 1628, 1765, 3029, 3064, 3075, 3079, 3086, 3106, 3141, 3144, 3150, 3611, 3719, 3754
Zero-point energy: 123.1 kcal/mol
Entropy at 298.15 K (vibrations below 60 cm^-1 counted as 60): 472.7 J/(mol K)
Rotational constants (GHz): 1.354, 0.511, 0.448

24
CO[C@@H]1C[C@@H](C(N)=O)C[C@@]1(O)Cl C7H12ClNO3
C -1.0290 -0.2401 0.3535
O 0.9974 -1.2318 -1.5301
H 1.1449 -3.6770 1.9533
H 2.3257 -2.4066 1.5589
O -1.3915 2.6252 0.7477
C 0.6738 1.0222 -0.8774
C 1.3006 -2.6057 1.8678
Cl 2.9804 -0.2473 -0.1051
N -2.1839 2.7732 -1.3599
H 0.9988 1.3204 -1.8712
C -1.5011 2.1490 -0.3666
C 1.2110 -0.3382 -0.5010
H 1.0197 1.7539 -0.1480
H -2.5799 3.6763 -1.1745
C -0.8513 0.8337 -0.7447
H -1.2510 0.4678 -1.6895
H -1.6076 -1.0835 -0.0173
C 0.3731 -0.7396 0.7214
H -1.5298 0.1749 1.2241
H 1.1184 -2.1363 2.8363
H -2.2517 2.3829 -2.2788
H 0.9142 -2.1023 -1.1161
O 0.3604 -2.1371 0.9086
H 0.7582 -0.2341 1.6087